Calculated reaction enthalpies from bond strengths (isolated molecules, 298.15 K, bond dissociation enthalpies in kJ/mol, ±2 kJ/mol):

O=Cc1cscc1C=O + hydrogen bromide (Br) → O=CBr + O=Cc1ccsc1; broken C-C in O=Cc1cscc1C=O 420.9, Br-H in hydrogen bromide (Br) 364.7; formed C-Br in O=CBr 283.1, C-H in O=Cc1ccsc1 488.7; ΔH 785.6 - 771.8 = 13.8 kJ/mol